# Geometry (calculated, isolated molecules, Å, at the energy minimum)

20
C6H8ClN3O2
O 2.23 1.29 3.05
N 0.67 0.89 1.02
C 1.14 -0.20 1.61
H 1.68 1.80 2.42
H -0.39 2.81 -0.18
H -0.38 -0.33 -2.91
H -1.91 -1.20 -3.22
C -0.80 1.91 -0.64
H -1.88 1.92 -0.57
C -0.10 -1.63 0.42
N 2.13 -0.02 2.54
C -0.23 0.71 0.04
Cl -0.63 -3.24 0.08
N 0.78 -1.47 1.37
H -0.55 1.91 -1.70
H 2.08 -0.67 3.31
O -1.60 -0.75 -1.28
H -0.54 -2.06 -2.49
C -1.06 -1.11 -2.55
C -0.65 -0.57 -0.32
SMILES: COc1c(C)nc(NO)nc1Cl

31
C12H13NO5
H 0.87 2.28 -3.44
H 0.45 3.10 3.36
C 0.05 2.22 2.88
H 0.44 1.33 3.37
O -0.12 1.03 0.85
H 0.39 -1.22 1.59
H -1.04 2.22 2.97
H 0.85 2.78 -1.06
H 3.46 1.19 1.26
C -0.21 -2.13 1.53
C 0.48 1.54 -2.76
C 0.47 1.82 -1.39
O -0.91 -1.66 -2.81
H -2.78 -3.63 -2.41
O 2.56 3.29 1.21
N 0.04 0.40 -3.30
H -0.57 -2.40 2.52
O 2.51 1.05 1.32
C -0.03 0.88 -0.49
H -2.11 -4.07 -0.84
C 1.94 2.27 1.28
H 0.40 -2.95 1.13
H -1.18 -4.34 -2.32
C -0.48 -0.33 -1.03
C -0.41 -0.46 -2.42
C -1.87 -3.67 -1.82
H 0.04 3.09 0.91
O -1.36 -1.93 0.71
C 0.43 2.21 1.41
C -1.05 -1.57 -0.56
C -1.28 -2.33 -1.66
SMILES: COc1c(C)oc2nccc(O[C@@H](C)C(=O)O)c12

41
C13H19N5O4
O 0.69 1.48 1.74
N -1.31 -6.94 -1.65
C 0.05 3.03 0.05
H -0.78 -6.18 0.08
H -0.60 4.30 -1.53
H 0.03 7.29 0.53
C -0.82 -2.98 0.34
H 1.07 -3.28 -0.69
H -1.84 -3.33 -1.87
H 2.63 1.73 1.05
C -0.48 -4.72 -1.27
C -0.52 0.67 -0.18
H 1.76 3.90 1.03
N -0.45 -6.11 -0.88
N 1.36 6.81 1.93
C -1.13 0.96 -1.40
O -2.02 -3.67 0.04
C -0.57 3.29 -1.16
H -0.26 -0.77 1.44
O 0.51 5.36 0.23
H -2.12 -6.40 -1.94
H -0.08 -4.64 -2.28
C 0.63 6.50 0.93
C 0.08 1.72 0.53
H -0.80 -7.21 -2.48
H -1.64 2.46 -2.83
N -0.83 -1.70 -0.32
H -1.60 0.14 -1.94
H 2.65 6.19 3.10
H 2.42 0.91 2.62
O 2.20 5.77 2.36
C -1.15 2.25 -1.89
N -1.84 -4.17 -1.29
H 0.24 4.13 1.88
H 2.06 0.05 1.10
H -0.78 -2.89 1.43
C 2.03 1.02 1.61
C -0.52 -0.68 0.38
H 0.72 -4.51 0.52
C 0.28 -3.87 -0.24
C 0.70 4.10 0.89
SMILES: COc1c(/C=N/[C@@H]2C[C@@H](NN)NO2)cccc1CO/C=N\O